**Heats of reaction, computed (gas phase, 298.15 K, ±3 kJ/mol)**

| reaction | type | ΔH (kJ/mol) | ΔG (kJ/mol) | log10 K |
| --- | --- | --- | --- | --- |
| C=CCN=CCC(=O)O + C (methane) -> C=CCN=CC + CC(=O)O (acetic acid) | exchange of groups with methane | 8 | -6 | 1.0 |
| C#CC1(C)NCCC1N + ClCl (chlorine) -> C#CC1(CCl)NCCC1N + Cl (hydrogen chloride) | chlorination of a saturated carbon | -109 | -106 | 18.5 |
| C=CC=CP(C)C + O (water) -> C=CCC(O)P(C)C | addition of water to the C=C bond | -12 | 37 | -6.4 |
| C=C(C1CO1)C(F)(F)F + BrBr (bromine) -> FC(F)(F)C(Br)(CBr)C1CO1 | addition of bromine to the C=C bond | -88 | -38 | 6.6 |
| CC#CC=CC1CC1 + [H][H] (hydrogen) -> CC#CC=CCCC | opening of the three-membered ring with hydrogen | -146 | -113 | 19.7 |
| CSC1CC(=O)N(C)C1 + ClCl (chlorine) -> CSC1(Cl)CC(=O)N(C)C1 + Cl (hydrogen chloride) | chlorination of a saturated carbon | -124 | -120 | 21.0 |
| CNC1CCCC1C#N + ClCl (chlorine) -> CNC1CC(Cl)CC1C#N + Cl (hydrogen chloride) | chlorination of a saturated carbon | -127 | -123 | 21.6 |
| Nc1cocc1Br + Cl (hydrogen chloride) -> Nc1cocc1Cl + Br (hydrogen bromide) | exchange of bromine for chlorine | 7 | 7 | -1.2 |